**Geometry, calculated (gas phase, Å, at the energy minimum)**

22
C10H9FO2
H -1.3612 1.9332 1.0953
O 0.9065 2.0565 1.8438
H -1.6590 -2.7071 -2.5069
C -2.1161 -0.5430 -1.0933
H 0.4040 -3.8137 -3.0522
H 2.9121 2.3973 2.1239
H 1.7335 3.6009 2.7988
C 1.9588 2.5555 2.6181
C -2.2962 0.5692 -0.2792
C -0.8740 -1.1762 -1.1929
H 1.1630 -1.1302 -0.4669
F 1.9854 1.9051 3.8181
C 0.1866 -0.6687 -0.4412
H 1.3651 -2.6396 -2.0072
H -2.9499 -0.9299 -1.6647
O 2.2713 0.4085 1.1291
C 0.0099 0.4450 0.3718
H -3.2663 1.0411 -0.2196
C -0.7340 -2.3417 -2.0759
C 0.4070 -2.9612 -2.3901
C 1.1877 0.9263 1.1335
C -1.2341 1.0726 0.4575

Structure: C=Cc1cccc(C(=O)OCF)c1

29
C11H15ClO2
C -0.8182 -0.1684 0.0252
C -4.4170 -0.8206 -0.3631
H 0.2353 -0.9604 -1.6753
H 4.3060 2.1425 -0.0944
H 0.1168 0.7890 -1.6649
C 0.2934 -0.0816 -1.0278
H -4.3777 -1.7605 -0.9202
H 3.8933 -1.8558 1.3591
H -4.6882 -0.0143 -1.0501
C 1.6744 0.0053 -0.4363
C 4.2220 0.1519 0.6872
O -1.6906 1.0030 1.9988
C 2.2132 -1.0782 0.2590
C 2.4418 1.1613 -0.5556
Cl 5.8048 0.2399 1.3845
C -0.9084 1.1239 0.8294
H -0.5940 -0.9813 0.7212
C 3.4803 -1.0147 0.8226
H -5.1665 -0.8972 0.4184
H 2.0434 2.0128 -1.0917
H -2.5078 0.5674 1.7355
C 3.7145 1.2443 0.0010
H 1.6360 -1.9882 0.3629
H -1.2956 1.9191 0.1761
H 0.0866 1.4236 1.1565
O -3.1789 -0.5584 0.2608
H -2.3456 0.3073 -1.4141
C -2.1246 -0.4807 -0.6806
H -2.0488 -1.4307 -1.2243

Structure: COC[C@H](CO)Cc1ccc(Cl)cc1